Conformers, computed (gas phase, atoms numbered as in the SMILES, hydrogens last, from a machine-learned potential, ±0.1 kcal/mol)

C[S@@](=O)C[C@](N)(O)C(F)(F)F

| conformer | shape | energy above the lowest (kcal/mol) |
| --- | --- | --- |
| 1 | C1-S2-C4-C5 -163°; S2-C4-C5-N6 -180°; C4-C5-N6-H17 180°; C4-C5-O7-H19 -37°; C4-C5-C8-F9 71°; hydrogen bond O7-H···O3 1.84 Å | 0.00 |
| 2 | C1-S2-C4-C5 -78°; S2-C4-C5-N6 70°; C4-C5-N6-H17 -172°; C4-C5-O7-H19 45°; C4-C5-C8-F9 58°; hydrogen bond O7-H···O3 1.77 Å | 0.48 |
| 3 | C1-S2-C4-C5 -171°; S2-C4-C5-N6 65°; C4-C5-N6-H17 82°; C4-C5-O7-H19 158°; C4-C5-C8-F9 175°; hydrogen bond N6-H···O3 2.05 Å | 0.95 |
| 4 | C1-S2-C4-C5 -169°; S2-C4-C5-N6 73°; C4-C5-N6-H17 -178°; C4-C5-O7-H19 167°; C4-C5-C8-F9 -59°; hydrogen bond N6-H···O3 2.06 Å | 0.98 |
| 5 | C1-S2-C4-C5 -161°; S2-C4-C5-N6 175°; C4-C5-N6-H17 -162°; C4-C5-O7-H19 -35°; C4-C5-C8-F9 65°; hydrogen bond O7-H···O3 1.83 Å | 1.45 |

OC[C@@H]1N[C@H]1S

| conformer | shape | energy above the lowest (kcal/mol) |
| --- | --- | --- |
| 1 | H7-O1-C2-C3 -43°; O1-C2-C3-N4 33°; N4-C5-S6-H13 -83°; hydrogen bond O1-H···N4 2.20 Å | 0.00 |
| 2 | H7-O1-C2-C3 57°; O1-C2-C3-N4 -71°; N4-C5-S6-H13 -81° | 1.07 |
| 3 | H7-O1-C2-C3 -43°; O1-C2-C3-N4 33°; N4-C5-S6-H13 131°; hydrogen bond O1-H···N4 2.20 Å | 1.75 |
| 4 | H7-O1-C2-C3 57°; O1-C2-C3-N4 -71°; N4-C5-S6-H13 136° | 2.72 |
| 5 | H7-O1-C2-C3 175°; O1-C2-C3-N4 157°; N4-C5-S6-H13 -79° | 2.94 |

CO[C@@](C)(N)c1nc(S)c2nncnc2n1

| conformer | shape | energy above the lowest (kcal/mol) |
| --- | --- | --- |
| 1 | C1-O2-C3-C4 55°; O2-C3-N5-H23 56°; O2-C3-C6-N7 -70°; N7-C8-S9-H25 -180° | 0.00 |
| 2 | C1-O2-C3-C4 177°; O2-C3-N5-H23 149°; O2-C3-C6-N7 43°; N7-C8-S9-H25 180° | 0.43 |
| 3 | C1-O2-C3-C4 -176°; O2-C3-N5-H23 75°; O2-C3-C6-N7 78°; N7-C8-S9-H25 0° | 0.76 |
| 4 | C1-O2-C3-C4 59°; O2-C3-N5-H23 62°; O2-C3-C6-N7 102°; N7-C8-S9-H25 0° | 2.17 |